Reaction energies, computed (isolated molecules, 298.15 K, ±0.6 kcal/mol):

reaction: reaction enthalpy (kcal/mol) | ΔG (kcal/mol)
CCOC=Cc1ccc(OC)cc1 + hydrogen bromide (Br) ⇌ CCOCC(Br)c1ccc(OC)cc1: -11.4 | -0.9
CN(C)C=COCCO + hydrogen chloride (Cl) ⇌ CN(C)C(Cl)COCCO: -15.5 | -5.4
CN(C)COC=CS(C)(=O)=O + hydrogen ([H][H]) ⇌ CN(C)COCCS(C)(=O)=O: -24.4 | -15.7
COC(=O)C=COCC=O + bromine (BrBr) ⇌ COC(=O)C(Br)C(Br)OCC=O: -20.1 | -8.2
COC(=O)C=COCCO + hydrogen ([H][H]) ⇌ COC(=O)CCOCCO: -23.0 | -14.5
COC(=O)COC=CC(C)C + methane (C) ⇌ C=COCC(=O)OC + isobutane (CC(C)C): 3.7 | 2.2
COC=CC1CCC1 + hydrogen ([H][H]) ⇌ CCC(C)C=COC: -35.0 | -27.9
COC=CCC(C)=O + chlorine (ClCl) ⇌ CC(=O)CC=COCCl + hydrogen chloride (Cl): -30.4 | -29.8